**Conformers, computed (isolated molecules, atoms numbered as in the SMILES, hydrogens last, ±0.1 kcal/mol)**

**O=C[C@H]1[C@H]2Cc3cncnc3[C@H]2[C@@H]1SC(F)(F)F**

| conformer | shape | ΔE (kcal/mol) |
| --- | --- | --- |
| 1 | O1-C2-C3-C4 -97°; C12-C13-S14-C15 -180°; C13-S14-C15-F16 59° | 0.00 |
| 2 | O1-C2-C3-C4 65°; C12-C13-S14-C15 81°; C13-S14-C15-F16 -61° | 0.03 |
| 3 | O1-C2-C3-C4 -89°; C12-C13-S14-C15 -178°; C13-S14-C15-F16 61° | 0.31 |
| 4 | O1-C2-C3-C4 -100°; C12-C13-S14-C15 76°; C13-S14-C15-F16 53° | 1.03 |

**O=C[C@H]1[C@H]2Cc3cncnc3[C@@H]2[C@H]1SC(F)(F)F**

| conformer | shape | ΔE (kcal/mol) |
| --- | --- | --- |
| 1 | O1-C2-C3-C4 3°; C12-C13-S14-C15 178°; C13-S14-C15-F16 -60° | 0.00 |
| 2 | O1-C2-C3-C4 10°; C12-C13-S14-C15 -74°; C13-S14-C15-F16 65° | 1.76 |

**O=C[C@H]1[C@@H]2Cc3cncnc3[C@H]2[C@@H]1SC(F)(F)F**

| conformer | shape | ΔE (kcal/mol) |
| --- | --- | --- |
| 1 | O1-C2-C3-C4 -52°; C12-C13-S14-C15 -173°; C13-S14-C15-F16 -60° | 0.00 |
| 2 | O1-C2-C3-C4 7°; C12-C13-S14-C15 79°; C13-S14-C15-F16 177° | 0.68 |
| 3 | O1-C2-C3-C4 -89°; C12-C13-S14-C15 71°; C13-S14-C15-F16 -64° | 0.85 |
| 4 | O1-C2-C3-C4 -83°; C12-C13-S14-C15 -72°; C13-S14-C15-F16 -70° | 1.04 |

**O=C[C@H]1C[C@@H](B(O)O)CO[C@H]1C#C[C@H]1CCNN1**

| conformer | shape | ΔE (kcal/mol) |
| --- | --- | --- |
| 1 | O1-C2-C3-C4 34°; C4-C5-B6-O7 -82°; C5-B6-O7-H24 176°; C5-B6-O8-H25 -4°; C2 on C3 axial; B6 on C5 axial; C12 on C11 equatorial; hydrogen bond O8-H···O10 2.04 Å | 0.00 |
| 2 | O1-C2-C3-C4 -122°; C4-C5-B6-O7 102°; C5-B6-O7-H24 -12°; C5-B6-O8-H25 179°; C2 on C3 axial; B6 on C5 axial; C12 on C11 equatorial; hydrogen bond O7-H···O10 2.12 Å | 2.50 |
| 3 | O1-C2-C3-C4 3°; C4-C5-B6-O7 -63°; C5-B6-O7-H24 178°; C5-B6-O8-H25 -180°; C2 on C3 equatorial; B6 on C5 equatorial; C12 on C11 axial | 2.55 |
| 4 | O1-C2-C3-C4 3°; C4-C5-B6-O7 -94°; C5-B6-O7-H24 -3°; C5-B6-O8-H25 2°; C2 on C3 equatorial; B6 on C5 equatorial; C12 on C11 axial | 3.05 |
| 5 | O1-C2-C3-C4 100°; C4-C5-B6-O7 -60°; C5-B6-O7-H24 179°; C5-B6-O8-H25 180° | 8.60 |

**O=C[C@H]1C[C@H](B(O)OCCO)CO1**

| conformer | shape | ΔE (kcal/mol) |
| --- | --- | --- |
| 1 | O1-C2-C3-C4 34°; C4-C5-B6-O7 119°; C5-B6-O7-H19 1°; C5-B6-O8-C9 179°; B6-O8-C9-C10 -94° | 0.00 |
| 2 | O1-C2-C3-C4 33°; C4-C5-B6-O7 -45°; C5-B6-O7-H19 -179°; C5-B6-O8-C9 -1°; B6-O8-C9-C10 120° | 1.26 |
| 3 | O1-C2-C3-C4 39°; C4-C5-B6-O7 106°; C5-B6-O7-H19 -178°; C5-B6-O8-C9 178°; B6-O8-C9-C10 174° | 1.49 |
| 4 | O1-C2-C3-C4 39°; C4-C5-B6-O7 120°; C5-B6-O7-H19 180°; C5-B6-O8-C9 -1°; B6-O8-C9-C10 122° | 3.10 |
| 5 | O1-C2-C3-C4 40°; C4-C5-B6-O7 -79°; C5-B6-O7-H19 179°; C5-B6-O8-C9 -178°; B6-O8-C9-C10 178° | 3.67 |

**O=C[C@H]1C[C@@H](B(O)OCCO)CO1**

| conformer | shape | ΔE (kcal/mol) |
| --- | --- | --- |
| 1 | O1-C2-C3-C4 52°; C4-C5-B6-O7 -155°; C5-B6-O7-H19 3°; C5-B6-O8-C9 -178°; B6-O8-C9-C10 -180°; hydrogen bond O11-H···O1 2.02 Å | 0.00 |
| 2 | O1-C2-C3-C4 97°; C4-C5-B6-O7 -103°; C5-B6-O7-H19 -3°; C5-B6-O8-C9 -177°; B6-O8-C9-C10 -170° | 2.20 |
| 3 | O1-C2-C3-C4 98°; C4-C5-B6-O7 26°; C5-B6-O7-H19 177°; C5-B6-O8-C9 1°; B6-O8-C9-C10 -173° | 2.86 |
| 4 | O1-C2-C3-C4 61°; C4-C5-B6-O7 179°; C5-B6-O7-H19 -178°; C5-B6-O8-C9 176°; B6-O8-C9-C10 179° | 4.69 |
| 5 | O1-C2-C3-C4 -110°; C4-C5-B6-O7 23°; C5-B6-O7-H19 175°; C5-B6-O8-C9 -177°; B6-O8-C9-C10 178° | 5.38 |